## Deprotonation enthalpies of O=S(=O)(CC1CC1)NCC(F)(F)F (computed, isolated molecules, 298.15 K, machine-learned potential, ±0.6 kcal/mol)

ion formed: atom; deprotonation enthalpy (kcal/mol)
- O=S(=O)(CC1CC1)[N-]CC(F)(F)F: N; 336.7
- O=S(=O)([CH-]C1CC1)NCC(F)(F)F: C; 358.7